Enthalpies of isomers (calculated, gas phase, 298.15 K):

C14H17N5O3 (±4 kJ/mol):

isomer: enthalpy above the lowest of these (kJ/mol)
C#C[C@@]12CCCC[C@@H]1OCN[C@]2(CC=O)/N=N/c1cnon1: 622.4
O=C[C@@H]1CNc2c(/C=N/O)cc(C(=O)N[C@H]3CCNC3)nc21: 194.1
COC[C@@](C)(/C=C/c1nnc(C#C/C=N\O)c(C)n1)/C=N/O: 718.9
CC(=O)Nc1ccc2c(c1)[C@@H](N)N[C@@H]([C@@H](O)c1ncon1)C2: 105.9
NCCc1oc(N[C@@H]2CCc3ncnc(N)c32)cc1C(=O)O: 0.0
C#C[C@@]1(NC(=O)Oc2nnc3c(n2)NCCCC3)CCOC1: 302.2
CCOc1nnnc(CN)c1Cc1ccc(C(=O)OC)nc1: 233.6
CN(CC(N)=O)c1cccc(NO)c1COc1ccncn1: 211.2
CC(C)(CC(N)=O)c1ncc(O)cc1[C@@H](O)c1nccnn1: 144.9

C14H18N6O (±1.3 kJ/mol):

c1ccc(CN[C@@H]2OCN[C@@H]2NCc2cnccn2)nc1: 0.0
c1ccc(CN[C@@H]2OCN[C@H]2NCc2cnccn2)nc1: 1.2

C4H4N4 (±1.5 kJ/mol):

N#CCn1ccnn1: 92.2
N#Cc1cc(N)n[nH]1: 0.0
N#CCc1cnn[nH]1: 61.4
N#CC/C=C/N=[N+]=[N-]: 178.4